Conformers (computed, isolated molecules, atoms numbered as in the SMILES, hydrogens last, machine-learned potential, ±0.004 eV)

**O=C(c1c(F)cnc(Br)c1C(F)F)[C@@H](COB(O)O)[C@@H](O)C(F)F**

conformer: shape | energy above the lowest (eV)
1: O1-C2-C3-C4 -115°; C8-C10-C11-F12 59°; O1-C2-C14-C15 -122°; C2-C14-C15-O16 58°; C14-C15-O16-B17 -180°; hydrogen bond O21-H···O1 2.14 Å | 0.000
2: O1-C2-C3-C4 -79°; C8-C10-C11-F12 -78°; O1-C2-C14-C15 150°; C2-C14-C15-O16 73°; C14-C15-O16-B17 -145° | 0.058
3: O1-C2-C3-C4 -65°; C8-C10-C11-F12 -87°; O1-C2-C14-C15 -33°; C2-C14-C15-O16 -162°; C14-C15-O16-B17 -159° | 0.078
4: O1-C2-C3-C4 -128°; C8-C10-C11-F12 94°; O1-C2-C14-C15 -135°; C2-C14-C15-O16 55°; C14-C15-O16-B17 159° | 0.080
5: O1-C2-C3-C4 91°; C8-C10-C11-F12 -167°; O1-C2-C14-C15 140°; C2-C14-C15-O16 69°; C14-C15-O16-B17 -173° | 0.203

**O=[N+]([O-])C[SiH2]C1CCC1**

1: O1-N2-C4-Si5 -100°; N2-C4-Si5-C6 44°; C4-Si5-C6-C7 -173° | 0.000
2: O1-N2-C4-Si5 -88°; N2-C4-Si5-C6 55°; C4-Si5-C6-C7 60° | 0.007
3: O1-N2-C4-Si5 -85°; N2-C4-Si5-C6 59°; C4-Si5-C6-C7 63° | 0.008
4: O1-N2-C4-Si5 103°; N2-C4-Si5-C6 -53°; C4-Si5-C6-C7 -41° | 0.011
5: O1-N2-C4-Si5 89°; N2-C4-Si5-C6 -179°; C4-Si5-C6-C7 66° | 0.054

**CCC(C)(C)OC(=O)C(F)(F)c1nsc(C(F)F)n1**

1: C1-C2-C3-C4 57°; C2-C3-O6-C7 176°; C3-O6-C7-O8 6°; O6-C7-C9-F10 170°; C7-C9-C12-N13 -132° | 0.000
2: C1-C2-C3-C4 170°; C2-C3-O6-C7 58°; C3-O6-C7-O8 1°; O6-C7-C9-F10 8°; C7-C9-C12-N13 129° | 0.040
3: C1-C2-C3-C4 168°; C2-C3-O6-C7 58°; C3-O6-C7-O8 1°; O6-C7-C9-F10 -106°; C7-C9-C12-N13 123° | 0.042
4: C1-C2-C3-C4 -174°; C2-C3-O6-C7 -61°; C3-O6-C7-O8 5°; O6-C7-C9-F10 49°; C7-C9-C12-N13 -14° | 0.043

**C#CC/C=N/COc1ccccc1**

1: C2-C3-C4-N5 127°; C4-N5-C6-O7 3°; N5-C6-O7-C8 83°; C6-O7-C8-C9 -12° | 0.000
2: C2-C3-C4-N5 -130°; C4-N5-C6-O7 4°; N5-C6-O7-C8 82°; C6-O7-C8-C9 171° | 0.004
3: C2-C3-C4-N5 0°; C4-N5-C6-O7 4°; N5-C6-O7-C8 81°; C6-O7-C8-C9 170° | 0.051
4: C2-C3-C4-N5 -130°; C4-N5-C6-O7 119°; N5-C6-O7-C8 77°; C6-O7-C8-C9 170° | 0.105

**FC(F)(F)C/C=N/CS**

1: F1-C2-C5-C6 179°; C2-C5-C6-N7 126°; C6-N7-C8-S9 -111°; N7-C8-S9-H15 -62° | 0.000
2: F1-C2-C5-C6 -60°; C2-C5-C6-N7 -126°; C6-N7-C8-S9 -111°; N7-C8-S9-H15 -59° | 0.012

**FC(F)(F)C/C=N\CS**

1: F1-C2-C5-C6 -60°; C2-C5-C6-N7 -179°; C6-N7-C8-S9 84°; N7-C8-S9-H15 54° | 0.000
2: F1-C2-C5-C6 -63°; C2-C5-C6-N7 122°; C6-N7-C8-S9 79°; N7-C8-S9-H15 57° | 0.015
3: F1-C2-C5-C6 -59°; C2-C5-C6-N7 -126°; C6-N7-C8-S9 95°; N7-C8-S9-H15 -62° | 0.057
4: F1-C2-C5-C6 179°; C2-C5-C6-N7 111°; C6-N7-C8-S9 95°; N7-C8-S9-H15 -68° | 0.066
5: F1-C2-C5-C6 -62°; C2-C5-C6-N7 124°; C6-N7-C8-S9 80°; N7-C8-S9-H15 175° | 0.085